Computed isomers of C20H29NO (gas phase, 298.15 K, from a machine-learned potential, ±0.04 eV)

isomer	enthalpy above the lowest of these (eV)
CCO[C@@H]1CC[C@@H](/C=N/c2ccccc2)C[C@H]2CCCC[C@@H]21	0.000
C=C[C@@H]1CCC[C@@H]([C@@H](O)C2CCCC2)[C@H]1Cc1cccnc1	0.130